Enthalpies of homolysis of C=C(C(N)=O)C1CC1, computed (gas phase, 298.15 K, ±0.02 eV):

bond: radicals formed, enthalpy of homolysis (eV)
C-C: C=[C]C1CC1 + N[C]=O, 4.141
C-N: C=C([C]=O)C1CC1 + [NH2], 4.237
C-C: C=[C]C(N)=O + [CH]1CC1, 4.765
C-H: [CH]=C(C(N)=O)C1CC1 + [H], 4.837
N-H: C=C(C([NH])=O)C1CC1 + [H], 4.838
C-H: C=C([C]1CC1)C(N)=O + [H], 4.135
C-H: C=C(C(N)=O)C1[CH]C1 + [H], 4.730